Bonds broken and formed, calculated (gas phase, 298.15 K, bond dissociation enthalpies in kJ/mol, ±2 kJ/mol)

CN(C)CC=NCCl + O -> OCC=NCCl + CNC: ΔH 36.4 kJ/mol
  broken: C-N in CN(C)CC=NCCl 274.6, O-H in O 496.4
  formed: C-O in OCC=NCCl 342.0, N-H in CNC 392.6

CN(C)CC=NCN + C -> CC=NCN + CN(C)C: ΔH 12.2 kJ/mol
  broken: C-C in CN(C)CC=NCN 340.7, C-H in C 438.0
  formed: C-C in CC=NCN 379.7, C-H in CN(C)C 386.8